Computed reaction enthalpies from bond strengths (gas phase, 298.15 K, bond dissociation enthalpies in kJ/mol, machine-learned potential, ±2 kJ/mol):

CC(=O)C(=O)CCc1ccccc1 + N → NCc1ccccc1 + CC(=O)C(C)=O
Broken: C-C in CC(=O)C(=O)CCc1ccccc1 295.8, N-H in N 448.6
Formed: C-N in NCc1ccccc1 305.6, C-H in CC(=O)C(C)=O 398.0
ΔH = 744.4 - 703.6 = 40.8 kJ/mol

NCc1ccc(C(N)=O)o1 + ClCl → NCl + NC(=O)c1ccc(CCl)o1
Broken: N-C in NCc1ccc(C(N)=O)o1 289.4, Cl-Cl in ClCl 242.0
Formed: N-Cl in NCl 256.4, C-Cl in NC(=O)c1ccc(CCl)o1 277.2
ΔH = 531.4 - 533.6 = -2.2 kJ/mol

CN(C)C1CC(=O)N(Br)C1 + N → CN(C)C1CC(=O)N(N)C1 + Br
Broken: N-Br in CN(C)C1CC(=O)N(Br)C1 228.0, N-H in N 448.6
Formed: N-N in CN(C)C1CC(=O)N(N)C1 317.4, Br-H in Br 364.7
ΔH = 676.6 - 682.1 = -5.5 kJ/mol

COCC(=O)OCS + CCl → COC + O=C(CCl)OCS
Broken: O-C in COCC(=O)OCS 331.1, C-Cl in CCl 349.7
Formed: O-C in COC 349.5, C-Cl in O=C(CCl)OCS 317.8
ΔH = 680.8 - 667.3 = 13.5 kJ/mol